Proton affinities, computed (gas phase, 298.15 K, ±2 kJ/mol):

N#CN1CCOC(O)C1:

{"ion_formed": "[NH+]#CN1CCOC(O)C1", "atom": "N", "proton_affinity_kj_per_mol": 864.8}
{"ion_formed": "N#C[NH+]1CCOC(O)C1", "atom": "N", "proton_affinity_kj_per_mol": 809.7}
{"ion_formed": "N#CN1CC[OH+]C(O)C1", "atom": "O", "proton_affinity_kj_per_mol": 774.2}
{"ion_formed": "N#CN1CCOC([OH2+])C1", "atom": "O", "proton_affinity_kj_per_mol": 753.6}

NC(=O)C1CNCCO1:

{"ion_formed": "NC(=[OH+])C1CNCCO1", "atom": "O", "proton_affinity_kj_per_mol": 884.0}

NC(=O)N1CCOCC1:

{"ion_formed": "NC(=[OH+])N1CCOCC1", "atom": "O", "proton_affinity_kj_per_mol": 902.5}

NC1CN(F)CCO1:

{"ion_formed": "[NH3+]C1CN(F)CCO1", "atom": "N", "proton_affinity_kj_per_mol": 883.1}
{"ion_formed": "NC1C[NH+](F)CCO1", "atom": "N", "proton_affinity_kj_per_mol": 869.9}